Conformers (calculated, isolated molecules, atoms numbered as in the SMILES, hydrogens last, ±0.1 kcal/mol)

N#C[C@H](O)S

| conformer | shape | relative energy (kcal/mol) |
| --- | --- | --- |
| 1 | C2-C3-O4-H7 -67°; C2-C3-S5-H8 -173° | 0.00 |
| 2 | C2-C3-O4-H7 -68°; C2-C3-S5-H8 37° | 0.50 |
| 3 | C2-C3-O4-H7 -170°; C2-C3-S5-H8 55° | 0.55 |
| 4 | C2-C3-O4-H7 52°; C2-C3-S5-H8 54° | 1.88 |
| 5 | C2-C3-O4-H7 60°; C2-C3-S5-H8 -169° | 2.72 |

N[C@H](O)S

| conformer | shape | relative energy (kcal/mol) |
| --- | --- | --- |
| 1 | H5-N1-C2-O3 63°; N1-C2-O3-H8 -69°; N1-C2-S4-H9 170° | 0.00 |
| 2 | H5-N1-C2-O3 -60°; N1-C2-O3-H8 -56°; N1-C2-S4-H9 -169° | 0.31 |
| 3 | H5-N1-C2-O3 177°; N1-C2-O3-H8 -50°; N1-C2-S4-H9 43° | 0.56 |
| 4 | H5-N1-C2-O3 -168°; N1-C2-O3-H8 44°; N1-C2-S4-H9 172° | 1.28 |
| 5 | H5-N1-C2-O3 63°; N1-C2-O3-H8 -173°; N1-C2-S4-H9 69° | 1.52 |